**Bond dissociation enthalpies, calculated (gas phase, 298.15 K, ±0.5 kcal/mol)**

**CS(=O)(=O)CC(N)O**

bond	radicals formed	bond dissociation enthalpy (kcal/mol)
C-S	[CH3] + NC(O)C[S](=O)=O	72.8
C-S	C[S](=O)=O + [CH2]C(N)O	74.2
C-C	[CH2]S(C)(=O)=O + N[CH]O	91.2
C-N	CS(=O)(=O)C[CH]O + [NH2]	85.7
C-O	CS(=O)(=O)C[CH]N + [OH]	91.1
C-H	[CH2]S(=O)(=O)CC(N)O + [H]	104.5
C-H	CS(=O)(=O)[CH]C(N)O + [H]	102.3
C-H	CS(=O)(=O)C[C](N)O + [H]	91.0
N-H	CS(=O)(=O)CC([NH])O + [H]	101.8
O-H	CS(=O)(=O)CC(N)[O] + [H]	108.3

**NCc1cccc(C(=O)CC2CC2)c1**

bond	radicals formed	bond dissociation enthalpy (kcal/mol)
C-N	[NH2] + [CH2]c1cccc(C(=O)CC2CC2)c1	73.8
C-C	[CH2]N + O=C(CC1CC1)c1c[c]ccc1	95.5
C-C	NCc1c[c]ccc1 + O=[C]CC1CC1	98.0
C-C	NCc1cccc([C]=O)c1 + [CH2]C1CC1	80.9
C-C	[CH2]C(=O)c1cccc(CN)c1 + [CH]1CC1	92.8
N-H	[NH]Cc1cccc(C(=O)CC2CC2)c1 + [H]	100.0
C-H	N[CH]c1cccc(C(=O)CC2CC2)c1 + [H]	80.6
C-H	NCc1[c]ccc(C(=O)CC2CC2)c1 + [H]	112.6
C-H	NCc1c[c]cc(C(=O)CC2CC2)c1 + [H]	112.5
C-H	NCc1cc[c]c(C(=O)CC2CC2)c1 + [H]	111.8
C-H	NCc1cccc(C(=O)[CH]C2CC2)c1 + [H]	88.0
C-H	NCc1cccc(C(=O)C[C]2CC2)c1 + [H]	106.6
C-H	NCc1cccc(C(=O)CC2[CH]C2)c1 + [H]	108.8
C-H	NCc1[c]c(C(=O)CC2CC2)ccc1 + [H]	111.8

**NS(=O)(=O)C1CCCCC1S**

bond	radicals formed	bond dissociation enthalpy (kcal/mol)
N-S	[NH2] + O=[S](=O)C1CCCCC1S	75.9
C-S	N[S](=O)=O + SC1[CH]CCCC1	73.4
C-S	NS(=O)(=O)C1[CH]CCCC1 + [SH]	73.6
N-H	[NH]S(=O)(=O)C1CCCCC1S + [H]	106.0
C-H	NS(=O)(=O)[C]1CCCCC1S + [H]	95.5
C-H	NS(=O)(=O)C1[CH]CCCC1S + [H]	99.1
C-H	NS(=O)(=O)C1C[CH]CCC1S + [H]	99.6
C-H	NS(=O)(=O)C1CC[CH]CC1S + [H]	99.2
C-H	NS(=O)(=O)C1CCC[CH]C1S + [H]	98.4
C-H	NS(=O)(=O)C1CCCC[C]1S + [H]	93.6
S-H	NS(=O)(=O)C1CCCCC1[S] + [H]	87.2

**COC(=O)c1cc(Br)cc(CN)n1**

bond	radicals formed	bond dissociation enthalpy (kcal/mol)
C-O	[CH3] + NCc1cc(Br)cc(C([O])=O)n1	87.6
C-O	C[O] + NCc1cc(Br)cc([C]=O)n1	100.6
C-C	CO[C]=O + NCc1cc(Br)c[c]n1	99.8
C-Br	COC(=O)c1c[c]cc(CN)n1 + [Br]	81.0
C-C	COC(=O)c1cc(Br)c[c]n1 + [CH2]N	93.1
C-N	[CH2]c1cc(Br)cc(C(=O)OC)n1 + [NH2]	75.5
C-H	[CH2]OC(=O)c1cc(Br)cc(CN)n1 + [H]	99.2
C-H	COC(=O)c1[c]c(Br)cc(CN)n1 + [H]	116.5
C-H	COC(=O)c1cc(Br)[c]c(CN)n1 + [H]	114.4
C-H	COC(=O)c1cc(Br)cc([CH]N)n1 + [H]	75.9
N-H	COC(=O)c1cc(Br)cc(C[NH])n1 + [H]	100.4

**C1Cc2nsnc2N1**

bond	radicals formed	bond dissociation enthalpy (kcal/mol)
C-H	[CH]1Cc2nsnc2N1 + [H]	91.7
C-H	[CH]1CNc2nsnc21 + [H]	84.3
N-H	C1Cc2nsnc2[N]1 + [H]	87.7

**OC1CCCC(O)O1**

bond	radicals formed	bond dissociation enthalpy (kcal/mol)
C-O	[OH] + OC1CCC[CH]O1	99.4
O-H	[O]C1CCCC(O)O1 + [H]	105.3
C-H	O[C]1CCCC(O)O1 + [H]	94.7
C-H	OC1[CH]CCC(O)O1 + [H]	100.5
C-H	OC1C[CH]CC(O)O1 + [H]	99.1

**CS(=O)(=O)c1cc(C=O)oc1C1CC1**

bond	radicals formed	bond dissociation enthalpy (kcal/mol)
C-S	[CH3] + O=Cc1cc([S](=O)=O)c(C2CC2)o1	72.9
C-S	C[S](=O)=O + O=Cc1c[c]c(C2CC2)o1	89.4
C-C	CS(=O)(=O)c1c[c]oc1C1CC1 + [CH]=O	106.6
C-C	CS(=O)(=O)c1[c]oc(C=O)c1 + [CH]1CC1	127.0
C-H	[CH2]S(=O)(=O)c1cc(C=O)oc1C1CC1 + [H]	104.2
C-H	CS(=O)(=O)c1[c]c(C=O)oc1C1CC1 + [H]	121.8
C-H	CS(=O)(=O)c1cc([C]=O)oc1C1CC1 + [H]	91.2
C-H	CS(=O)(=O)c1cc(C=O)oc1[C]1CC1 + [H]	96.4
C-H	CS(=O)(=O)c1cc(C=O)oc1C1[CH]C1 + [H]	109.5

**O=C(O)C=COC(F)(F)F**

bond	radicals formed	bond dissociation enthalpy (kcal/mol)
C-O	O=[C]C=COC(F)(F)F + [OH]	108.8
C-C	O=[C]O + [CH]=COC(F)(F)F	107.8
C-O	[CH]=CC(=O)O + [O]C(F)(F)F	110.7
C-O	[O]C=CC(=O)O + F[C](F)F	81.1
C-F	O=C(O)C=CO[C](F)F + [F]	127.8
O-H	[O]C(=O)C=COC(F)(F)F + [H]	110.8
C-H	O=C(O)[C]=COC(F)(F)F + [H]	116.2
C-H	O=C(O)C=[C]OC(F)(F)F + [H]	114.6